Bond dissociation enthalpies, calculated (gas phase, 298.15 K, ±2 kJ/mol)

OB(O)c1cscn1:

| bond | radicals formed | bond dissociation enthalpy (kJ/mol) |
| --- | --- | --- |
| B-O | [OH] (hydroxyl radical) + O[B]c1cscn1 | 640.3 |
| C-B | O[B]O + [c]1cscn1 | 518.6 |
| O-H | [O]B(O)c1cscn1 + [H] (hydrogen atom) | 500.6 |
| C-H | OB(O)c1[c]scn1 + [H] (hydrogen atom) | 498.2 |
| C-H | OB(O)c1cs[c]n1 + [H] (hydrogen atom) | 467.4 |

Cc1cc(C(F)F)no1:

| bond | radicals formed | bond dissociation enthalpy (kJ/mol) |
| --- | --- | --- |
| C-C | [CH3] (methyl radical) + FC(F)c1c[c]on1 | 476.2 |
| C-C | Cc1c[c]no1 + F[CH]F | 457.0 |
| C-F | Cc1cc([CH]F)no1 + [F] (fluorine atom) | 460.8 |
| C-H | [CH2]c1cc(C(F)F)no1 + [H] (hydrogen atom) | 379.6 |
| C-H | Cc1[c]c(C(F)F)no1 + [H] (hydrogen atom) | 512.4 |
| C-H | Cc1cc([C](F)F)no1 + [H] (hydrogen atom) | 410.7 |

C=CC(OC(C)=N)c1ccc(C#N)cc1:

| bond | radicals formed | bond dissociation enthalpy (kJ/mol) |
| --- | --- | --- |
| C-C | [CH]=C (vinyl radical) + CC(=N)O[CH]c1ccc(C#N)cc1 | 358.0 |
| C-O | C=C[CH]c1ccc(C#N)cc1 + CC(=N)[O] | 242.0 |
| C-O | C=CC([O])c1ccc(C#N)cc1 + C[C]=N | 415.8 |
| C-C | C=CC(O[C]=N)c1ccc(C#N)cc1 + [CH3] (methyl radical) | 399.7 |
| C-C | C=C[CH]OC(C)=N + N#Cc1cc[c]cc1 | 365.0 |
| C-C | C=CC(OC(C)=N)c1cc[c]cc1 + [C]#N | 561.6 |
| C-H | [CH]=CC(OC(C)=N)c1ccc(C#N)cc1 + [H] (hydrogen atom) | 469.2 |
| C-H | C=[C]C(OC(C)=N)c1ccc(C#N)cc1 + [H] (hydrogen atom) | 458.0 |
| C-H | C=C[C](OC(C)=N)c1ccc(C#N)cc1 + [H] (hydrogen atom) | 330.4 |
| C-H | [CH2]C(=N)OC(C=C)c1ccc(C#N)cc1 + [H] (hydrogen atom) | 403.0 |
| N-H | C=CC(OC(C)=[N])c1ccc(C#N)cc1 + [H] (hydrogen atom) | 412.7 |
| C-H | C=CC(OC(C)=N)c1[c]cc(C#N)cc1 + [H] (hydrogen atom) | 477.1 |
| C-H | C=CC(OC(C)=N)c1c[c]c(C#N)cc1 + [H] (hydrogen atom) | 478.7 |

CC(C)c1nccc(C(=O)O)n1:

| bond | radicals formed | bond dissociation enthalpy (kJ/mol) |
| --- | --- | --- |
| C-C | [CH3] (methyl radical) + C[CH]c1nccc(C(=O)O)n1 | 327.0 |
| C-C | C[CH]C (isopropyl radical) + O=C(O)c1ccn[c]n1 | 427.9 |
| C-C | CC(C)c1n[c]ccn1 + O=[C]O | 418.6 |
| C-O | CC(C)c1nccc([C]=O)n1 + [OH] (hydroxyl radical) | 473.8 |
| C-H | [CH2]C(C)c1nccc(C(=O)O)n1 + [H] (hydrogen atom) | 429.2 |
| C-H | C[C](C)c1nccc(C(=O)O)n1 + [H] (hydrogen atom) | 358.9 |
| C-H | CC(C)c1n[c]cc(C(=O)O)n1 + [H] (hydrogen atom) | 448.4 |
| C-H | CC(C)c1nc[c]c(C(=O)O)n1 + [H] (hydrogen atom) | 490.3 |
| O-H | CC(C)c1nccc(C([O])=O)n1 + [H] (hydrogen atom) | 473.5 |

OCC=CF:

| bond | radicals formed | bond dissociation enthalpy (kJ/mol) |
| --- | --- | --- |
| C-O | [OH] (hydroxyl radical) + [CH2]C=CF | 329.9 |
| C-C | [CH2]O + [CH]=CF | 421.9 |
| C-F | [CH]=CCO + [F] (fluorine atom) | 518.1 |
| O-H | [O]CC=CF + [H] (hydrogen atom) | 443.0 |
| C-H | O[CH]C=CF + [H] (hydrogen atom) | 331.3 |
| C-H | OC[C]=CF + [H] (hydrogen atom) | 472.2 |
| C-H | OCC=[C]F + [H] (hydrogen atom) | 472.5 |

CS(=O)(=O)c1cc(N)ccn1:

| bond | radicals formed | bond dissociation enthalpy (kJ/mol) |
| --- | --- | --- |
| C-S | [CH3] (methyl radical) + Nc1ccnc([S](=O)=O)c1 | 305.9 |
| C-S | C[S](=O)=O + Nc1c[c]ncc1 | 325.3 |
| C-N | CS(=O)(=O)c1c[c]ccn1 + [NH2] (amino radical) | 451.1 |
| C-H | [CH2]S(=O)(=O)c1cc(N)ccn1 + [H] (hydrogen atom) | 438.3 |
| C-H | CS(=O)(=O)c1[c]c(N)ccn1 + [H] (hydrogen atom) | 486.7 |
| N-H | CS(=O)(=O)c1cc([NH])ccn1 + [H] (hydrogen atom) | 409.4 |
| C-H | CS(=O)(=O)c1cc(N)[c]cn1 + [H] (hydrogen atom) | 479.0 |
| C-H | CS(=O)(=O)c1cc(N)c[c]n1 + [H] (hydrogen atom) | 454.3 |